## Conformers of C[C@H]1CCC[C@@H]1CC1[C@H](F)CCCC[C@H]1F, calculated (gas phase, atoms numbered as in the SMILES, hydrogens last, from a machine-learned potential, ±0.4 kJ/mol)

| conformer | shape | ΔE (kJ/mol) |
| --- | --- | --- |
| 1 | C5-C6-C7-C8 62°; C6-C7-C8-C9 58° | 0.00 |
| 2 | C5-C6-C7-C8 57°; C6-C7-C8-C9 -174° | 0.91 |
| 3 | C5-C6-C7-C8 81°; C6-C7-C8-C9 -70° | 4.74 |
| 4 | C5-C6-C7-C8 86°; C6-C7-C8-C9 169° | 9.13 |